# Weakest bonds of unstable molecules (calculated, gas phase, 298.15 K, from a machine-learned potential, ±0.5 kcal/mol)

molecule: weakest bond | bond dissociation enthalpy (kcal/mol)
- CC(=O)NCC(C)OO: O-O | 48.8